**Geometry (computed, gas phase, Å, at the energy minimum)**

46
C15H29NSi
Si 0.5159 1.7697 1.1674
H 2.1551 -1.6846 -0.1018
H -2.7104 -3.3063 0.9963
C -0.6828 0.3170 1.3355
C 2.1114 -0.3313 -4.0652
H 2.2231 0.8830 2.7524
H -0.9150 0.2686 2.4090
C -3.2728 0.1013 1.1680
H 1.2972 3.2401 -0.6577
C 0.8646 -0.8990 -3.3512
H -0.3598 2.7192 -0.9592
H -0.8599 -2.3761 2.4050
C -1.9743 0.6236 0.5534
C -3.2235 -1.3392 1.6818
H -0.1398 2.8481 3.3058
H 3.9184 -0.8212 -2.7790
C 0.6143 2.3901 -0.5951
N 0.2247 -1.0563 -0.4797
H 0.2429 -0.1130 -2.9264
H 0.9740 1.6132 -1.2693
H -0.3620 -3.1371 0.9049
C -0.8828 -2.2683 1.3162
H 2.4907 -1.0217 -4.8170
C 1.7980 -1.4738 -2.2700
H -2.4139 -2.0652 -0.2002
H 2.8836 2.1714 1.7478
H 0.4994 4.0395 2.1735
H 2.8466 0.4485 -2.1530
C -0.1270 3.1498 2.2570
H 2.6890 0.5525 1.0826
H -4.0564 0.1866 0.4109
C 2.8899 -0.4703 -2.7380
C -0.0493 -1.0349 0.9548
H -3.5724 0.7553 1.9907
C 1.3855 -1.4170 -0.8414
C 2.2341 1.2940 1.7413
H -2.8635 -1.3485 2.7142
H -1.8484 0.2247 -0.4538
H -1.1435 3.4351 1.9809
H -4.2439 -1.7248 1.7192
C -2.3423 -2.2869 0.8669
H 2.0368 0.6622 -4.5002
H 2.1122 -2.4907 -2.5182
H 0.8961 -1.1350 1.5086
H -2.0928 1.7043 0.4277
H 0.2332 -1.5967 -3.8954

Structure: C[Si](C)(C)[C@H]1CCCCC[C@H]1/N=C/C1CCC1

46
C15H29NSi
H 1.4864 -0.4642 -0.1900
C -0.3354 -1.0002 -1.7056
C -1.1042 -0.0004 3.6555
H -0.3793 -2.5025 0.6389
H 2.6138 3.7641 0.1561
H -0.1311 -2.5423 -3.9290
H 1.0492 1.7622 2.9259
H 2.1137 -0.5566 3.4452
H 1.2114 4.7901 -0.0543
H -3.1814 -2.5995 -4.2238
C -0.9954 -1.9823 1.3729
C -2.2634 -3.0053 -3.8015
C 0.8522 0.4322 -0.2897
C 0.3241 0.8607 1.0952
H -0.0051 2.8160 -1.0965
H -1.3136 -2.7158 2.1167
C 1.5196 3.7573 0.1234
H 2.2798 1.5962 1.7074
H -1.0880 -1.3556 -4.8392
H 0.4616 -1.7441 -1.5528
N -0.2998 0.1321 -1.1357
C 1.0839 2.8903 -1.0537
H -0.6332 1.3618 0.9085
H 2.1940 -1.6486 2.0634
H -1.3210 -0.8207 4.3420
C 1.5546 -1.3014 2.8770
C 0.9860 3.3225 1.4828
H 1.3689 -2.1516 3.5355
C -1.4461 -1.4112 -2.6006
H 1.4361 3.9598 2.2481
H -3.1075 -2.6749 -1.7128
C 1.6917 1.4875 -1.0175
C -2.1839 -2.7382 -2.2837
H -0.0921 3.5058 1.5234
H -1.5107 -3.4437 -1.7948
Si -0.0575 -0.6046 2.2256
H 1.8431 1.1179 -2.0337
H -2.1325 -4.0272 -4.1486
H 2.6819 1.5334 -0.5570
C -1.0882 -2.0213 -3.9794
H -2.1501 -0.5871 -2.7047
H -2.0576 0.3916 3.2970
C 1.2269 1.8569 1.8511
H -1.8836 -1.6118 0.8602
H -0.6139 0.7876 4.2279
H 1.3958 3.3850 -1.9752

Structure: C[Si](C)(C)[C@H]1CCCCC[C@@H]1/N=C/C1CCC1

46
C15H29NSi
C 1.6914 3.1177 -0.2461
H -3.1254 -2.8057 -2.2582
H 0.2229 2.0486 -1.4421
H -0.0402 -0.5964 3.1335
H 2.4658 2.3830 -0.4572
H -1.2578 -1.3067 1.1137
H -1.3569 2.9236 0.9322
C 0.0072 4.1808 -1.0582
C 0.2900 0.0383 0.5678
C 0.3760 -2.5444 0.4757
H 0.4647 -0.4903 -2.7374
H 0.5014 -2.2474 -2.5960
C -0.1592 -1.3859 -2.7063
C 1.3142 -2.2700 2.8697
C 0.2256 2.7269 -0.5867
H 1.9886 5.2665 -0.8967
H -0.6598 -1.4716 -3.6723
Si -1.4080 -1.3004 -1.3116
H -0.0398 -3.3422 -0.1450
H -0.5697 -3.1309 2.2975
C -2.5033 -2.8191 -1.3614
C -0.6509 2.2042 0.5138
H 0.8263 -4.1050 1.8888
H 1.2016 -2.6923 3.8708
H -3.1623 0.3510 -0.7099
C -2.5019 0.1968 -1.5639
H 1.7136 0.9704 1.8422
H -0.6091 4.3446 -1.9394
H -3.1698 -2.8477 -0.4976
C 1.0152 -0.7740 2.9153
H -1.9308 -3.7470 -1.3725
H 2.2695 -0.5489 1.1805
C -0.4851 -1.2724 0.3361
H 1.5786 -0.3393 3.7427
N -0.6609 1.0445 1.0364
C 0.4513 -3.0787 1.9078
C 1.4019 -0.0530 1.6234
H -0.3717 4.7920 -0.2379
H 2.3669 -2.3985 2.5982
H -1.9274 1.1118 -1.7057
H -3.1217 0.0519 -2.4514
H 1.7745 3.4353 0.7934
H 1.8692 4.0756 -2.2036
C 1.5382 4.3239 -1.1966
H 1.3812 -2.3641 0.0825
H 0.7757 0.3448 -0.3682

Structure: C[Si](C)(C)[C@H]1CCCCC[C@@H]1/N=C\C1CCC1